**Computed electron affinities of radicals (gas phase, 298.15 K, machine-learned potential, ±0.03 eV)**

radical,anion,electron affinity (eV)
[NH]c1ccc(CC(C(=O)O)C(F)(F)F)cc1,[NH-]c1ccc(CC(C(=O)O)C(F)(F)F)cc1,2.159
N#CN([NH])c1ncn[nH]1,N#CN([NH-])c1ncn[nH]1,2.171
Nc1ccc(C[C](C(=O)O)C(F)(F)F)cc1,Nc1ccc(C[C-](C(=O)O)C(F)(F)F)cc1,2.683
CCc1cccc([N]C(=O)CC=O)c1,CCc1cccc([N-]C(=O)CC=O)c1,3.044
CCc1cccc(NC(=O)[CH]C=O)c1,CCc1cccc(NC(=O)[CH-]C=O)c1,3.178
N#CN(N)C1=NC=N[N]1,N#CN(N)c1ncn[n-]1,3.587
Nc1ccc(CC(C([O])=O)C(F)(F)F)cc1,Nc1ccc(CC(C(=O)[O-])C(F)(F)F)cc1,3.961
O=CC1=N[N]C=N1,O=Cc1nc[n-]n1,4.106